**Conformers, calculated (isolated molecules, atoms numbered as in the SMILES, hydrogens last, from a machine-learned potential, ±0.1 kcal/mol)**

N#CC/C=C/C(=O)CCc1ccccc1:

| conformer | shape | energy above the lowest (kcal/mol) |
| --- | --- | --- |
| 1 | C2-C3-C4-C5 0°; C4-C5-C6-O7 0°; C5-C6-C8-C9 180°; C6-C8-C9-C10 180°; C8-C9-C10-C11 89° | 0.00 |
| 2 | C2-C3-C4-C5 -1°; C4-C5-C6-O7 -4°; C5-C6-C8-C9 -90°; C6-C8-C9-C10 58°; C8-C9-C10-C11 72° | 0.01 |
| 3 | C2-C3-C4-C5 5°; C4-C5-C6-O7 -166°; C5-C6-C8-C9 -102°; C6-C8-C9-C10 68°; C8-C9-C10-C11 -93° | 0.05 |
| 4 | C2-C3-C4-C5 -121°; C4-C5-C6-O7 -164°; C5-C6-C8-C9 -106°; C6-C8-C9-C10 68°; C8-C9-C10-C11 -93° | 0.40 |

C=CC[C@H](O)/C=C\C(C)=O:

| conformer | shape | energy above the lowest (kcal/mol) |
| --- | --- | --- |
| 1 | C1-C2-C3-C4 105°; C2-C3-C4-O5 -63°; C3-C4-O5-H17 47°; C3-C4-C6-C7 -85°; C6-C7-C8-C9 -167° | 0.00 |
| 2 | C1-C2-C3-C4 -118°; C2-C3-C4-O5 -175°; C3-C4-O5-H17 169°; C3-C4-C6-C7 -170°; C6-C7-C8-C9 160°; hydrogen bond O5-H···O10 1.97 Å | 0.03 |
| 3 | C1-C2-C3-C4 -122°; C2-C3-C4-O5 -63°; C3-C4-O5-H17 168°; C3-C4-C6-C7 -169°; C6-C7-C8-C9 160°; hydrogen bond O5-H···O10 1.98 Å | 0.23 |
| 4 | C1-C2-C3-C4 6°; C2-C3-C4-O5 -174°; C3-C4-O5-H17 169°; C3-C4-C6-C7 -170°; C6-C7-C8-C9 160°; hydrogen bond O5-H···O10 1.98 Å | 0.80 |
| 5 | C1-C2-C3-C4 -104°; C2-C3-C4-O5 61°; C3-C4-O5-H17 -41°; C3-C4-C6-C7 -84°; C6-C7-C8-C9 -168° | 1.23 |

CO/C(CC1CCC1)=N\CO:

| conformer | shape | energy above the lowest (kcal/mol) |
| --- | --- | --- |
| 1 | C1-O2-C3-C4 -5°; O2-C3-C4-C5 -176°; C3-C4-C5-C6 71°; C3-N9-C10-O11 61°; N9-C10-O11-H26 -65° | 0.00 |
| 2 | C1-O2-C3-C4 0°; O2-C3-C4-C5 -177°; C3-C4-C5-C6 173°; C3-N9-C10-O11 179°; N9-C10-O11-H26 0° | 0.10 |
| 3 | C1-O2-C3-C4 -12°; O2-C3-C4-C5 -87°; C3-C4-C5-C6 -64°; C3-N9-C10-O11 -179°; N9-C10-O11-H26 1° | 0.23 |
| 4 | C1-O2-C3-C4 -15°; O2-C3-C4-C5 -86°; C3-C4-C5-C6 -62°; C3-N9-C10-O11 61°; N9-C10-O11-H26 -66° | 0.65 |
| 5 | C1-O2-C3-C4 -22°; O2-C3-C4-C5 -91°; C3-C4-C5-C6 -178°; C3-N9-C10-O11 -168°; N9-C10-O11-H26 -30° | 0.97 |

NC(=O)[C@H]1CCC[C@@H]([N+](=O)[O-])C1:

| conformer | shape | energy above the lowest (kcal/mol) |
| --- | --- | --- |
| 1 | H13-N1-C2-O3 -177°; N1-C2-C4-C5 114°; C7-C8-N9-O10 -128°; C2 on C4 equatorial; N9 on C8 equatorial | 0.00 |
| 2 | H13-N1-C2-O3 2°; N1-C2-C4-C5 132°; C7-C8-N9-O10 34° | 5.57 |
| 3 | H13-N1-C2-O3 5°; N1-C2-C4-C5 84°; C7-C8-N9-O10 30° | 5.78 |
| 4 | H13-N1-C2-O3 -3°; N1-C2-C4-C5 162°; C7-C8-N9-O10 -108° | 5.79 |

CC(C)[C@H]1C[C@H](C(N)=O)C(=O)O1:

| conformer | shape | energy above the lowest (kcal/mol) |
| --- | --- | --- |
| 1 | C1-C2-C4-C5 -177°; C5-C6-C7-N8 -169°; C6-C7-N8-H24 174°; hydrogen bond N8-H···O11 2.24 Å | 0.00 |
| 2 | C1-C2-C4-C5 -55°; C5-C6-C7-N8 -165°; C6-C7-N8-H24 20°; hydrogen bond N8-H···O11 2.06 Å | 0.65 |
| 3 | C1-C2-C4-C5 72°; C5-C6-C7-N8 -165°; C6-C7-N8-H24 175°; hydrogen bond N8-H···O11 2.05 Å | 0.71 |
| 4 | C1-C2-C4-C5 -61°; C5-C6-C7-N8 -170°; C6-C7-N8-H24 17°; hydrogen bond N8-H···O11 2.23 Å | 0.73 |
| 5 | C1-C2-C4-C5 -167°; C5-C6-C7-N8 -162°; C6-C7-N8-H24 175°; hydrogen bond N8-H···O11 2.04 Å | 0.83 |

N#C[C@](N)(CCCl)C(F)F:

| conformer | shape | energy above the lowest (kcal/mol) |
| --- | --- | --- |
| 1 | C2-C3-N4-H11 -69°; C2-C3-C5-C6 48°; C3-C5-C6-Cl7 71°; C2-C3-C8-F9 56° | 0.00 |
| 2 | C2-C3-N4-H11 59°; C2-C3-C5-C6 58°; C3-C5-C6-Cl7 180°; C2-C3-C8-F9 -63° | 0.55 |
| 3 | C2-C3-N4-H11 179°; C2-C3-C5-C6 -51°; C3-C5-C6-Cl7 -78°; C2-C3-C8-F9 179° | 1.40 |
| 4 | C2-C3-N4-H11 60°; C2-C3-C5-C6 176°; C3-C5-C6-Cl7 82°; C2-C3-C8-F9 -61° | 1.42 |
| 5 | C2-C3-N4-H11 -57°; C2-C3-C5-C6 -45°; C3-C5-C6-Cl7 -73°; C2-C3-C8-F9 -70° | 2.01 |